Reaction enthalpies from bond strengths (computed, gas phase, 298.15 K, bond dissociation enthalpies in kJ/mol, ±3 kJ/mol):

COC(=O)c1ccc2ccc(OC)cc2n1 + Cl (hydrogen chloride) → COC(=O)c1ccc2ccc(OCCl)cc2n1 + [H][H] (hydrogen)
Broken: C-H in COC(=O)c1ccc2ccc(OC)cc2n1 411.9, Cl-H in Cl (hydrogen chloride) 431.1
Formed: C-Cl in COC(=O)c1ccc2ccc(OCCl)cc2n1 345.3, H-H in [H][H] (hydrogen) 435.4
ΔH = 843.0 - 780.7 = 62.3 kJ/mol

NCCNS(=O)(=O)c1cccc(CO)c1 + C (methane) → CNS(=O)(=O)c1cccc(CO)c1 + CCN (ethylamine)
Broken: N-C in NCCNS(=O)(=O)c1cccc(CO)c1 386.0, C-H in C (methane) 438.0
Formed: N-C in CNS(=O)(=O)c1cccc(CO)c1 368.9, C-H in CCN (ethylamine) 425.7
ΔH = 824.0 - 794.6 = 29.4 kJ/mol